Calculated electron affinities of radicals (isolated molecules, 298.15 K, ±0.5 kcal/mol)

{"radical": "[CH2]C(=O)C1CC(Cl)CO1", "anion": "[CH2-]C(=O)C1CC(Cl)CO1", "electron_affinity_kcal_per_mol": 52.4}
{"radical": "CC(=O)[C]1CC(Cl)CO1", "anion": "CC(=O)[C-]1CC(Cl)CO1", "electron_affinity_kcal_per_mol": 31.9}
{"radical": "CN(C)N1CCN([O])CC1", "anion": "CN(C)N1CCN([O-])CC1", "electron_affinity_kcal_per_mol": 15.3}